Electron affinities of radicals (computed, isolated molecules, 298.15 K, from a machine-learned potential, ±0.03 eV):

| radical | anion | electron affinity (eV) |
| --- | --- | --- |
| NC(=O)C1=Cc2cccc(N)c2[N]1 | NC(=O)c1cc2cccc(N)c2[n-]1 | 2.705 |
| NC(=O)C1=Cc2cccc(C3CC3)c2[N]1 | NC(=O)c1cc2cccc(C3CC3)c2[n-]1 | 2.878 |
| N#Cc1cccc2cc(C[O])[nH]c12 | N#Cc1cccc2cc(C[O-])[nH]c12 | 2.885 |
| N#Cc1cccc2c1[N]C(C1CC1)=C2 | N#Cc1cccc2cc(C3CC3)[n-]c12 | 3.003 |
| NC(=O)C1=Cc2cccc(-c3ccccc3)c2[N]1 | NC(=O)c1cc2cccc(-c3ccccc3)c2[n-]1 | 3.012 |
| NC(=O)C1=Cc2cccc(Cl)c2[N]1 | NC(=O)c1cc2cccc(Cl)c2[n-]1 | 3.135 |
| N#Cc1cccc2c1[N]C(CO)=C2 | N#Cc1cccc2cc(CO)[n-]c12 | 3.250 |
| [NH]C(=O)c1cc2cccc(C3CC3)c2[nH]1 | [NH-]C(=O)c1cc2cccc(C3CC3)c2[nH]1 | 3.262 |
| [NH]C(=O)c1cc2cccc(N)c2[nH]1 | [NH-]C(=O)c1cc2cccc(N)c2[nH]1 | 3.267 |
| NC(=O)C1=Cc2cccc(CO)c2[N]1 | NC(=O)c1cc2cccc(CO)c2[n-]1 | 3.274 |
| [NH]C(=O)c1cc2cccc(-c3ccccc3)c2[nH]1 | [NH-]C(=O)c1cc2cccc(-c3ccccc3)c2[nH]1 | 3.325 |
| N#Cc1cccc2c1[N]C(Br)=C2 | N#Cc1cccc2cc(Br)[n-]c12 | 3.392 |
| N#Cc1cccc2c1[N]C(C(=O)O)=C2 | N#Cc1cccc2cc(C(=O)O)[n-]c12 | 3.495 |
| N#Cc1cccc2c1[N]C(C(F)(F)F)=C2 | N#Cc1cccc2cc(C(F)(F)F)[n-]c12 | 3.578 |
| N#Cc1cccc2c1[N]C([N+](=O)[O-])=C2 | N#Cc1cccc2cc([N+](=O)[O-])[n-]c12 | 3.870 |
| N#Cc1cccc2cc(C([O])=O)[nH]c12 | N#Cc1cccc2cc(C(=O)[O-])[nH]c12 | 4.257 |